Reaction enthalpies from bond strengths (computed, gas phase, 298.15 K, bond dissociation enthalpies in kJ/mol, ±1.9 kJ/mol)

CC1CC1P(C)C + S -> CP(C)C1CC1S + C; broken C-C in CC1CC1P(C)C 412.3, S-H in S 380.5; formed C-S in CP(C)C1CC1S 348.8, C-H in C 438.0; ΔH 792.8 - 786.8 = 6.0 kJ/mol

CC1CC1SCO + Br -> OCBr + CC1CC1S; broken C-S in CC1CC1SCO 286.5, Br-H in Br 364.7; formed C-Br in OCBr 287.5, S-H in CC1CC1S 346.4; ΔH 651.2 - 633.9 = 17.3 kJ/mol